**Enthalpies of homolysis, computed (isolated molecules, 298.15 K, from a machine-learned potential, ±2 kJ/mol)**

**CC(C)N1CCC(CO)CC1**

bond	radicals formed	enthalpy of homolysis (kJ/mol)
C-C	[CH3] + C[CH]N1CCC(CO)CC1	338.8
C-N	C[CH]C + OCC1CC[N]CC1	328.9
C-C	CC(C)N1CC[CH]CC1 + [CH2]O	360.5
C-O	[CH2]C1CCN(C(C)C)CC1 + [OH]	395.3
C-H	[CH2]C(C)N1CCC(CO)CC1 + [H]	425.7
C-H	C[C](C)N1CCC(CO)CC1 + [H]	393.4
C-H	CC(C)N1[CH]CC(CO)CC1 + [H]	380.9
C-H	CC(C)N1C[CH]C(CO)CC1 + [H]	421.3
C-H	CC(C)N1CC[C](CO)CC1 + [H]	408.6
C-H	CC(C)N1CCC([CH]O)CC1 + [H]	398.6
O-H	CC(C)N1CCC(C[O])CC1 + [H]	437.4

**CC(C)N1CCC(Cc2ccccc2)CC1**

bond	radicals formed	enthalpy of homolysis (kJ/mol)
C-C	[CH3] + C[CH]N1CCC(Cc2ccccc2)CC1	338.4
C-N	C[CH]C + c1ccc(CC2CC[N]CC2)cc1	329.2
C-C	CC(C)N1CC[CH]CC1 + [CH2]c1ccccc1	325.3
C-C	[CH2]C1CCN(C(C)C)CC1 + [c]1ccccc1	434.1
C-H	[CH2]C(C)N1CCC(Cc2ccccc2)CC1 + [H]	424.7
C-H	C[C](C)N1CCC(Cc2ccccc2)CC1 + [H]	385.7
C-H	CC(C)N1[CH]CC(Cc2ccccc2)CC1 + [H]	380.9
C-H	CC(C)N1C[CH]C(Cc2ccccc2)CC1 + [H]	421.9
C-H	CC(C)N1CC[C](Cc2ccccc2)CC1 + [H]	409.0
C-H	CC(C)N1CCC([CH]c2ccccc2)CC1 + [H]	370.4
C-H	CC(C)N1CCC(Cc2[c]cccc2)CC1 + [H]	470.1
C-H	CC(C)N1CCC(Cc2c[c]ccc2)CC1 + [H]	470.2
C-H	CC(C)N1CCC(Cc2cc[c]cc2)CC1 + [H]	472.1